Relaxed molecules, calculated positions (Å). Atoms in the order of the SMILES, hydrogens last

# C=CC[C@@H]1[C@@H]2[C@H](OC(C)=O)[C@H]12

{"atoms": ["C", "C", "C", "C", "C", "C", "O", "C", "C", "O", "C", "H", "H", "H", "H", "H", "H", "H", "H", "H", "H", "H", "H"],
 "positions": [[1.245, 1.317, -3.038], [0.795, 0.981, -1.83], [-0.026, -0.236, -1.533], [-1.395, 0.156, -1.001], [-1.638, 0.764, 0.344], [-1.408, -0.391, 1.228], [-0.121, -0.993, 1.376], [0.648, -0.434, 2.335], [2.001, -1.08, 2.375], [0.278, 0.465, 3.045], [-2.184, -0.626, 0.001], [1.826, 2.215, -3.194], [1.047, 0.697, -3.902], [1.004, 1.629, -0.985], [-0.158, -0.824, -2.443], [0.483, -0.862, -0.805], [-2.012, 0.606, -1.776], [-2.203, 1.65, 0.576], [-1.947, -0.394, 2.167], [1.896, -2.153, 2.52], [2.502, -0.922, 1.422], [2.585, -0.646, 3.178], [-3.217, -0.921, -0.059]]}

Bonds of each atom but hydrogen, with their lengths:
C1: C2 1.332, H12 1.081, H13 1.082
C2: C1 1.332, C3 1.498, H14 1.085
C3: C2 1.498, C4 1.520, H15 1.091, H16 1.087
C4: C3 1.520, C5 1.496, C11 1.496, H17 1.088
C5: C4 1.496, C6 1.473, C11 1.532, H18 1.076
C6: C5 1.473, O7 1.429, C11 1.471, H19 1.083
O7: C6 1.429, C8 1.350
C8: O7 1.350, C9 1.500, O10 1.204
C9: C8 1.500, H20 1.088, H21 1.088, H22 1.084
O10: C8 1.204
C11: C4 1.496, C5 1.532, C6 1.471, H23 1.076

Double bonds: C1=C2, C8=O10

C6 [C@H]: H19, O7, C11 anticlockwise seen from C5

# CO/C(CCCl)=N/CCC(C)=O

{"atoms": ["C", "O", "C", "C", "C", "Cl", "N", "C", "C", "C", "C", "O", "H", "H", "H", "H", "H", "H", "H", "H", "H", "H", "H", "H", "H", "H"],
 "positions": [[2.421, -0.347, 1.896], [2.29, -1.043, 0.66], [1.029, -1.185, 0.198], [1.05, -1.873, -1.141], [1.29, -0.859, -2.246], [1.327, -1.68, -3.833], [0.048, -0.745, 0.865], [-1.301, -0.859, 0.34], [-2.049, 0.426, 0.639], [-1.528, 1.604, -0.157], [-1.835, 2.971, 0.391], [-0.905, 1.453, -1.186], [3.486, -0.317, 2.1], [2.016, 0.659, 1.81], [1.891, -0.87, 2.687], [0.115, -2.396, -1.319], [1.855, -2.606, -1.137], [2.251, -0.368, -2.123], [0.502, -0.114, -2.284], [-1.802, -1.684, 0.848], [-1.336, -1.048, -0.734], [-3.11, 0.322, 0.39], [-1.993, 0.657, 1.703], [-1.597, 3.733, -0.344], [-1.235, 3.128, 1.289], [-2.882, 3.04, 0.687]]}

Bonds of each atom but hydrogen, with their lengths:
C1: O2 1.425, H13 1.085, H14 1.088, H15 1.086
O2: C1 1.425, C3 1.350
C3: O2 1.350, C4 1.506, N7 1.265
C4: C3 1.506, C5 1.519, H16 1.086, H17 1.089
C5: C4 1.519, Cl6 1.787, H18 1.086, H19 1.085
Cl6: C5 1.787
N7: C3 1.265, C8 1.452
C8: N7 1.452, C9 1.517, H20 1.091, H21 1.091
C9: C8 1.517, C10 1.514, H22 1.095, H23 1.090
C10: C9 1.514, C11 1.504, O12 1.212
C11: C10 1.504, H24 1.085, H25 1.091, H26 1.090
O12: C10 1.212

Double bonds: C3=N7, C10=O12

C3=N7 E: O2 and C8 on opposite sides

# C=C/C=C/OCC(=C)c1ccc(N)cc1

{"atoms": ["C", "C", "C", "C", "O", "C", "C", "C", "C", "C", "C", "C", "N", "C", "C", "H", "H", "H", "H", "H", "H", "H", "H", "H", "H", "H", "H", "H", "H", "H"],
 "positions": [[5.657, -0.608, -1.135], [4.493, -0.116, -1.572], [3.19, -0.552, -1.103], [2.065, -0.007, -1.595], [0.79, -0.299, -1.269], [0.615, -1.301, -0.276], [-0.849, -1.467, -0.004], [-1.391, -2.687, -0.111], [-1.614, -0.279, 0.42], [-2.995, -0.2, 0.219], [-3.728, 0.895, 0.646], [-3.098, 1.964, 1.289], [-3.822, 3.095, 1.666], [-1.717, 1.907, 1.473], [-0.991, 0.808, 1.037], [5.692, -1.383, -0.38], [6.598, -0.248, -1.522], [4.499, 0.659, -2.331], [3.16, -1.329, -0.352], [2.099, 0.767, -2.35], [1.044, -2.244, -0.625], [1.152, -1.002, 0.631], [-2.421, -2.879, 0.153], [-0.802, -3.527, -0.454], [-3.505, -0.999, -0.302], [-4.795, 0.936, 0.462], [-4.797, 2.924, 1.844], [-3.401, 3.631, 2.404], [-1.206, 2.733, 1.95], [0.079, 0.805, 1.19]]}

Bonds of each atom but hydrogen, with their lengths:
C1: C2 1.337, H16 1.083, H17 1.079
C2: C1 1.337, C3 1.452, H18 1.085
C3: C2 1.452, C4 1.343, H19 1.081
C4: C3 1.343, O5 1.348, H20 1.082
O5: C4 1.348, C6 1.422
C6: O5 1.422, C7 1.498, H21 1.093, H22 1.096
C7: C6 1.498, C8 1.339, C9 1.475
C8: C7 1.339, H23 1.080, H24 1.082
C9: C7 1.475, C10 1.398, C15 1.397
C10: C9 1.398, C11 1.385, H25 1.082
C11: C10 1.385, C12 1.398, H26 1.084
C12: C11 1.398, N13 1.395, C14 1.394
N13: C12 1.395, H27 1.006, H28 1.005
C14: C12 1.394, C15 1.387, H29 1.082
C15: C9 1.397, C14 1.387, H30 1.081

Double bonds: C1=C2, C3=C4, C7=C8
Aromatic bonds: C9:C10, C9:C15, C10:C11, C11:C12, C12:C14, C14:C15

C3=C4 E: C2 and O5 on opposite sides